Geometry (computed, isolated molecules, Å, at the energy minimum):

42
C18H22O2
C -0.48 -0.08 1.93
H 2.21 -0.24 -3.26
H -1.45 -1.57 -0.22
C -0.38 0.41 3.24
O 0.87 0.40 3.79
H -2.91 -0.60 -0.37
H 0.56 -1.59 0.82
H -3.61 1.22 3.81
H 1.12 1.35 0.31
C -1.85 -0.55 -0.12
C 2.85 2.51 -4.91
C -1.73 -0.08 1.31
H -0.13 -1.01 -3.57
H 1.57 -0.64 1.90
O 0.63 -1.24 -1.66
C 0.91 1.09 -2.29
H -1.28 1.41 -0.80
C 1.84 0.78 -3.20
H -1.42 1.25 4.93
C -0.11 -1.74 -2.76
C -1.50 0.88 3.92
H -3.82 0.37 1.50
H -1.14 -1.95 -2.46
H 0.41 0.27 5.80
C 1.16 0.30 0.02
C 0.57 -3.02 -3.21
C -1.14 0.37 -1.11
H 0.70 1.92 5.19
H 2.05 0.77 5.36
C 2.38 1.72 -4.12
C -2.85 0.38 1.99
C 0.74 -0.58 1.20
H 3.26 3.21 -5.59
H 2.20 0.08 -0.23
H -1.61 0.28 -2.09
H 0.62 -3.73 -2.38
H 0.01 -3.47 -4.02
C 0.36 0.11 -1.27
H 1.58 -2.81 -3.54
C -2.74 0.86 3.28
H 0.55 2.11 -2.22
C 1.00 0.87 5.11

Structure: C#C/C=C/[C@]1(OCC)CCc2cccc(OC)c2CC1

20
C8H8N2O2
H -1.87 0.53 -2.20
C -0.79 -1.08 -1.23
O 0.17 4.25 0.78
C -0.59 1.21 -0.61
C 0.33 0.82 0.38
N 0.70 2.01 1.00
H -0.14 -3.52 -0.70
H 1.34 2.14 1.76
H -0.40 4.79 0.22
C 0.71 -0.49 0.58
H 1.41 -0.78 1.35
H 1.54 -3.07 -0.40
H -0.40 -3.14 1.62
O 0.48 -3.32 1.28
C -1.16 0.25 -1.43
H -1.23 -1.85 -1.85
C 0.51 -2.90 -0.08
C -0.00 2.99 0.37
N -0.78 2.59 -0.59
C 0.13 -1.45 -0.25

Structure: OCc1ccc2nc(O)[nH]c2c1

15
C4H8OS2
H 0.44 1.16 1.39
C 0.25 1.29 0.32
C 1.25 -0.80 -0.08
H 2.15 -1.50 -2.10
H 0.42 2.33 0.07
H 1.41 -0.91 1.00
S -0.26 -1.68 -0.54
S 2.65 -1.59 -0.87
O 1.22 0.56 -0.42
C -1.42 -0.59 0.33
H -1.32 -0.75 1.41
C -1.17 0.87 -0.02
H -2.41 -0.91 0.04
H -1.35 1.03 -1.08
H -1.86 1.50 0.54

Structure: S[C@H]1OCCCS1